**Computed electron affinities of radicals (isolated molecules, 298.15 K, ±0.5 kcal/mol)**

radical: anion, electron affinity (kcal/mol)
N#CC1CCCC1O[O]: N#CC1CCCC1O[O-], 44.9
N#C[C]1CCCC1OO: N#C[C-]1CCCC1OO, 46.0